Calculated conformers (gas phase, atoms numbered as in the SMILES, hydrogens last, from a machine-learned potential, ±0.1 kcal/mol):

CO/C(CC1CC1)=N\CF

conformer	shape	energy above the lowest (kcal/mol)
1	C1-O2-C3-C4 3°; O2-C3-C4-C5 -177°; C3-C4-C5-C6 158°; C3-N8-C9-F10 179°	0.00
2	C1-O2-C3-C4 9°; O2-C3-C4-C5 83°; C3-C4-C5-C6 53°; C3-N8-C9-F10 178°	0.01
3	C1-O2-C3-C4 8°; O2-C3-C4-C5 82°; C3-C4-C5-C6 -108°; C3-N8-C9-F10 179°	1.17

CO/C(CC1CC1)=N/Cc1ccc([N+](=O)[O-])cc1

conformer	shape	energy above the lowest (kcal/mol)
1	C1-O2-C3-C4 -177°; O2-C3-C4-C5 103°; C3-C4-C5-C6 -150°; C3-N8-C9-C10 106°; N8-C9-C10-C11 -166°	0.00
2	C1-O2-C3-C4 -176°; O2-C3-C4-C5 102°; C3-C4-C5-C6 -149°; C3-N8-C9-C10 103°; N8-C9-C10-C11 -161°	0.03
3	C1-O2-C3-C4 177°; O2-C3-C4-C5 -81°; C3-C4-C5-C6 81°; C3-N8-C9-C10 -77°; N8-C9-C10-C11 140°	0.31
4	C1-O2-C3-C4 -178°; O2-C3-C4-C5 91°; C3-C4-C5-C6 -46°; C3-N8-C9-C10 158°; N8-C9-C10-C11 -171°	0.54
5	C1-O2-C3-C4 -178°; O2-C3-C4-C5 68°; C3-C4-C5-C6 153°; C3-N8-C9-C10 -87°; N8-C9-C10-C11 159°	0.82

CO/C(CC1CC1)=N\Cc1ccc([N+](=O)[O-])cc1

conformer	shape	energy above the lowest (kcal/mol)
1	C1-O2-C3-C4 6°; O2-C3-C4-C5 83°; C3-C4-C5-C6 -15°; C3-N8-C9-C10 -78°; N8-C9-C10-C11 115°	0.00
2	C1-O2-C3-C4 -17°; O2-C3-C4-C5 -78°; C3-C4-C5-C6 -79°; C3-N8-C9-C10 -178°; N8-C9-C10-C11 178°	0.45
3	C1-O2-C3-C4 2°; O2-C3-C4-C5 -174°; C3-C4-C5-C6 86°; C3-N8-C9-C10 84°; N8-C9-C10-C11 65°	0.97
4	C1-O2-C3-C4 7°; O2-C3-C4-C5 84°; C3-C4-C5-C6 53°; C3-N8-C9-C10 84°; N8-C9-C10-C11 70°	1.02
5	C1-O2-C3-C4 21°; O2-C3-C4-C5 76°; C3-C4-C5-C6 145°; C3-N8-C9-C10 80°; N8-C9-C10-C11 61°	1.09

CO/C(CC1CCC1)=N/CC(C)C

conformer	shape	energy above the lowest (kcal/mol)
1	C1-O2-C3-C4 -177°; O2-C3-C4-C5 92°; C3-C4-C5-C6 -64°; C3-N9-C10-C11 133°; N9-C10-C11-C12 172°	0.00
2	C1-O2-C3-C4 -178°; O2-C3-C4-C5 71°; C3-C4-C5-C6 174°; C3-N9-C10-C11 145°; N9-C10-C11-C12 173°	0.23
3	C1-O2-C3-C4 177°; O2-C3-C4-C5 -86°; C3-C4-C5-C6 69°; C3-N9-C10-C11 -172°; N9-C10-C11-C12 -174°	0.41
4	C1-O2-C3-C4 -178°; O2-C3-C4-C5 90°; C3-C4-C5-C6 50°; C3-N9-C10-C11 -114°; N9-C10-C11-C12 67°	0.43
5	C1-O2-C3-C4 177°; O2-C3-C4-C5 -88°; C3-C4-C5-C6 69°; C3-N9-C10-C11 -178°; N9-C10-C11-C12 174°	0.52